Bonds broken and formed, computed (isolated molecules, 298.15 K, bond dissociation enthalpies in kJ/mol, ±2 kJ/mol)

COC(Cl)Cc1ccc(F)cc1 + ClCl (chlorine) -> Cl (hydrogen chloride) + COC(Cl)Cc1ccc(F)cc1Cl; broken H-C in COC(Cl)Cc1ccc(F)cc1 472, Cl-Cl in ClCl (chlorine) 242; formed H-Cl in Cl (hydrogen chloride) 431, C-Cl in COC(Cl)Cc1ccc(F)cc1Cl 405; ΔH 714 - 836 = -122 kJ/mol